Computed reaction enthalpies from bond strengths (gas phase, 298.15 K, bond dissociation enthalpies in kJ/mol, from a machine-learned potential, ±2 kJ/mol):

COC(=O)C(C)(C)CC(C)(C)C + S -> CS + COC(=O)C(C)CC(C)(C)C: ΔH 13.7 kJ/mol
  broken: C-C in COC(=O)C(C)(C)CC(C)(C)C 319.7, S-H in S 380.5
  formed: C-S in CS 311.1, C-H in COC(=O)C(C)CC(C)(C)C 375.4

NCCCC(N)=O + N -> NCCC(N)C(N)=O + [H][H]: ΔH 63.0 kJ/mol
  broken: C-H in NCCCC(N)=O 399.8, N-H in N 448.6
  formed: C-N in NCCC(N)C(N)=O 350.0, H-H in [H][H] 435.4

NC(Cc1ccccc1)C(=O)NCC1CC1 + Br -> Brc1ccccc1 + CC(N)C(=O)NCC1CC1: ΔH 35.1 kJ/mol
  broken: C-C in NC(Cc1ccccc1)C(=O)NCC1CC1 442.1, Br-H in Br 364.7
  formed: C-Br in Brc1ccccc1 343.3, C-H in CC(N)C(=O)NCC1CC1 428.4

Nc1ccc(C2COOC2)cc1 + ClCl -> Nc1ccc(C2COOC2)cc1Cl + Cl: ΔH -127.3 kJ/mol
  broken: C-H in Nc1ccc(C2COOC2)cc1 473.7, Cl-Cl in ClCl 242.0
  formed: C-Cl in Nc1ccc(C2COOC2)cc1Cl 411.9, H-Cl in Cl 431.1

C=Cc1coc(S)n1 + Cl -> C=CCl + Sc1ncco1: ΔH 58.0 kJ/mol
  broken: C-C in C=Cc1coc(S)n1 521.7, Cl-H in Cl 431.1
  formed: C-Cl in C=CCl 396.0, C-H in Sc1ncco1 498.8

CP(C)C1CCCCS1 + [H][H] -> C1CCSCC1 + CPC: ΔH -14.1 kJ/mol
  broken: C-P in CP(C)C1CCCCS1 276.1, H-H in [H][H] 435.4
  formed: C-H in C1CCSCC1 390.3, P-H in CPC 335.3